## Computed tautomeric equilibria (isolated molecules, 298.15 K, machine-learned potential, ±2 kJ/mol)

tautomer A                tautomer B                ΔH (A to B) (kJ/mol)  ΔG (A to B) (kJ/mol)
COC(=O)C1CCN(Br)C1        COC(O)=C1CCN(Br)C1        113.4                 111.2
COC(=O)C1CCN(C(=O)O)C1    COC(O)=C1CCN(C(=O)O)C1    117.4                 113.2
COC(=O)C1CCN(C(=O)OC)C1   COC(=O)N1CCC(=C(O)OC)C1   117.4                 113.5
COC(=O)C1CCN(C(C)(C)C)C1  COC(O)=C1CCN(C(C)(C)C)C1  115.3                 113.0
COC(=O)C1CCN(C(F)(F)F)C1  COC(O)=C1CCN(C(F)(F)F)C1  111.6                 108.9
COC(=O)C1CCN(C(N)=O)C1    COC(O)=C1CCN(C(N)=O)C1    117.0                 113.5
COC(=O)C1CCN(C(N)=O)C1    COC(=O)C1CCN(C(=N)O)C1    65.5                  63.4
COC(=O)C1CCN(C(N)=O)C1    COC(O)=C1CCN(C(=N)O)C1    179.1                 176.3